**Computed bonds broken and formed (gas phase, 298.15 K, bond dissociation enthalpies in kcal/mol, machine-learned potential, ±0.4 kcal/mol)**

CCCC=O + methane, C -> CCCC(C)=O + hydrogen, [H][H]; broken C-H in CCCC=O 89.1, C-H in methane, C 104.7; formed C-C in CCCC(C)=O 84.3, H-H in hydrogen, [H][H] 104.1; ΔH 193.8 - 188.4 = 5.4 kcal/mol

CCCCC#N + water, O -> 1-butanol, CCCCO + hydrogen cyanide, C#N; broken C-C in CCCCC#N 121.4, O-H in water, O 118.6; formed C-O in 1-butanol, CCCCO 93.9, C-H in hydrogen cyanide, C#N 126.3; ΔH 240.0 - 220.2 = 19.8 kcal/mol